# Calculated enthalpies of homolysis (gas phase, 298.15 K, from a machine-learned potential, ±0.4 kcal/mol)

## NCC=CCCO

bond  radicals formed                        enthalpy of homolysis (kcal/mol)
C-H   NC[C]=CCCO + hydrogen atom ([H])       109.3
C-H   NCC=[C]CCO + hydrogen atom ([H])       106.6
O-H   NCC=CCC[O] + hydrogen atom ([H])       106.4
C-C   [CH]=CCN + [CH2]CO                     102.6
N-H   [NH]CC=CCCO + hydrogen atom ([H])      100.5
C-O   [CH2]CC=CCN + hydroxyl radical ([OH])  95.9
C-C   [CH2]N + [CH]=CCCO                     94.2
C-H   NCC=CC[CH]O + hydrogen atom ([H])      92.4
C-H   NCC=C[CH]CO + hydrogen atom ([H])      88.0
C-H   N[CH]C=CCCO + hydrogen atom ([H])      77.8
C-C   [CH2]C=CCN + [CH2]O                    73.5
C-N   amino radical ([NH2]) + [CH2]C=CCCO    71.6

## NCC=CCN

bond  radicals formed                     enthalpy of homolysis (kcal/mol)
C-H   NC[C]=CCN + hydrogen atom ([H])     108.8
N-H   [NH]CC=CCN + hydrogen atom ([H])    100.6
C-C   [CH2]N + [CH]=CCN                   93.7
C-H   N[CH]C=CCN + hydrogen atom ([H])    77.6
C-N   amino radical ([NH2]) + [CH2]C=CCN  71.0

## NCC=CCO

bond  radicals formed                       enthalpy of homolysis (kcal/mol)
C-H   NC[C]=CCO + hydrogen atom ([H])       108.2
C-H   NCC=[C]CO + hydrogen atom ([H])       106.6
O-H   NCC=CC[O] + hydrogen atom ([H])       105.6
N-H   [NH]CC=CCO + hydrogen atom ([H])      100.3
C-C   [CH]=CCN + [CH2]O                     97.8
C-C   [CH2]N + [CH]=CCO                     93.8
C-O   [CH2]C=CCN + hydroxyl radical ([OH])  79.4
C-H   N[CH]C=CCO + hydrogen atom ([H])      77.0
C-H   NCC=C[CH]O + hydrogen atom ([H])      74.4
C-N   amino radical ([NH2]) + [CH2]C=CCO    70.9